## Bond dissociation enthalpies, calculated (isolated molecules, 298.15 K, from a machine-learned potential, ±0.02 eV)

### CCN1CCC([N+](=O)[O-])C1

bond: radicals formed, bond dissociation enthalpy (eV)
C-N: CCN1C[CH]CC1 + O=[N+][O-], 2.627
C-N: [CH2]C + O=[N+]([O-])C1CC[N]C1, 3.400
C-C: [CH3] + [CH2]N1CCC([N+](=O)[O-])C1, 3.597
C-H: CCN1[CH]C([N+](=O)[O-])CC1 + [H], 3.799
C-H: CCN1[CH]CC([N+](=O)[O-])C1 + [H], 4.023
C-H: C[CH]N1CCC([N+](=O)[O-])C1 + [H], 4.029
C-H: CCN1CC[C]([N+](=O)[O-])C1 + [H], 4.036
C-H: CCN1C[CH]C([N+](=O)[O-])C1 + [H], 4.308
C-H: [CH2]CN1CCC([N+](=O)[O-])C1 + [H], 4.406

### CN(C)c1cccc(OCC#N)c1

C-O: CN(C)c1cccc([O])c1 + [CH2]C#N, 2.358
C-N: [CH3] + C[N]c1cccc(OCC#N)c1, 3.058
C-H: CN(C)c1cccc(O[CH]C#N)c1 + [H], 3.819
C-H: [CH2]N(C)c1cccc(OCC#N)c1 + [H], 3.924
C-N: C[N]C + N#CCOc1c[c]ccc1, 4.137
C-O: CN(C)c1c[c]ccc1 + N#CC[O], 4.461
C-H: CN(C)c1[c]c(OCC#N)ccc1 + [H], 4.808
C-H: CN(C)c1[c]ccc(OCC#N)c1 + [H], 4.872
C-H: CN(C)c1c[c]cc(OCC#N)c1 + [H], 4.876
C-C: [CH2]Oc1cccc(N(C)C)c1 + [C]#N, 4.920
C-H: CN(C)c1cc[c]c(OCC#N)c1 + [H], 4.935

### C#CC1CC(F)CCC1=O

C-H: C#C[C]1CC(F)CCC1=O + [H], 3.589
C-H: C#CC1CC(F)C[CH]C1=O + [H], 4.008
C-H: C#CC1C[C](F)CCC1=O + [H], 4.300
C-H: C#CC1CC(F)[CH]CC1=O + [H], 4.336
C-H: C#CC1[CH]C(F)CCC1=O + [H], 4.368
C-F: C#CC1C[CH]CCC1=O + [F], 4.962
C-C: [C]#C + O=C1[CH]CC(F)CC1, 4.963
C-H: [C]#CC1CC(F)CCC1=O + [H], 5.785